Reaction energies, calculated (gas phase, 298.15 K, ±0.6 kcal/mol):

reaction: type; heat of reaction (kcal/mol)
CC(=O)NCNc1ccccc1 + O[N+](=O)[O-] (nitric acid) ⇌ CC(=O)NCNc1ccc([N+](=O)[O-])cc1 + O (water): nitration of the aromatic ring with nitric acid; -32.5
CC(=O)NCNc1ccccc1 + C (methane) ⇌ CC (ethane) + O=CNCNc1ccccc1: exchange of groups with methane; 9.2
CC(=O)NCNc1ccccc1 + ClCl (chlorine) ⇌ O=C(CCl)NCNc1ccccc1 + Cl (hydrogen chloride): chlorination of a saturated carbon; -26.7
CC(=O)NCNc1ccccc1 + ClCl (chlorine) ⇌ CC(=O)NCNc1ccccc1Cl + Cl (hydrogen chloride): chlorination of the aromatic ring; -29.5
Oc1csc(Cl)n1 + ClCl (chlorine) ⇌ Oc1nc(Cl)sc1Cl + Cl (hydrogen chloride): chlorination of the aromatic ring; -23.0
Oc1csc(Cl)n1 + O[N+](=O)[O-] (nitric acid) ⇌ O=[N+]([O-])c1sc(Cl)nc1O + O (water): nitration of the aromatic ring with nitric acid; -27.6
COC(C)(OC)C(N)=O + O (water) ⇌ COC(C)(OC)C(=O)O + N (ammonia): hydrolysis of the C(=O)-N bond; 4.0
COC(C)(OC)C(N)=O + ClCl (chlorine) ⇌ COC(CCl)(OC)C(N)=O + Cl (hydrogen chloride): chlorination of a saturated carbon; -27.2
COC(C)(OC)C(N)=O + C (methane) ⇌ CC(N)=O (acetamide) + COC(C)OC: exchange of groups with methane; 4.8
COC(C)(OC)C(N)=O + C (methane) ⇌ CC (ethane) + COC(OC)C(N)=O: exchange of groups with methane; 8.0
O=[N+]([O-])c1cc(CO)on1 + ClCl (chlorine) ⇌ O=[N+]([O-])c1noc(CO)c1Cl + Cl (hydrogen chloride): chlorination of the aromatic ring; -21.0
O=[N+]([O-])c1cc(CO)on1 + ClCl (chlorine) ⇌ O=[N+]([O-])c1cc(C(O)Cl)on1 + Cl (hydrogen chloride): chlorination of a saturated carbon; -29.7
O=[N+]([O-])c1cc(CO)on1 + 3 [H][H] (hydrogen) ⇌ Nc1cc(CO)on1 + 2 O (water): reduction of the nitro group with hydrogen; -120.3
O=[N+]([O-])c1cc(CO)on1 ⇌ O=Cc1cc([N+](=O)[O-])no1 + [H][H] (hydrogen): loss of hydrogen from the alcohol; 19.7
CC(C)C1CC(CO)C(=O)O1 ⇌ CC(C)C1CC(C=O)C(=O)O1 + [H][H] (hydrogen): loss of hydrogen from the alcohol; 20.4
CC(C)C1CC(CO)C(=O)O1 + C (methane) ⇌ CC (ethane) + CCC1CC(CO)C(=O)O1: exchange of groups with methane; 4.4
CC(C)C1CC(CO)C(=O)O1 ⇌ C=C1CC(C(C)C)OC1=O + O (water): loss of water; 10.2
CC(C)C1CC(CO)C(=O)O1 + ClCl (chlorine) ⇌ CC(C)(Cl)C1CC(CO)C(=O)O1 + Cl (hydrogen chloride): chlorination of a saturated carbon; -31.7
CCc1nc(CO)cs1 + O[N+](=O)[O-] (nitric acid) ⇌ CCc1nc(CO)c([N+](=O)[O-])s1 + O (water): nitration of the aromatic ring with nitric acid; -24.7
CCc1nc(CO)cs1 + C (methane) ⇌ CC (ethane) + Cc1nc(CO)cs1: exchange of groups with methane; 2.7
CCc1nc(CO)cs1 ⇌ CCc1nc(C=O)cs1 + [H][H] (hydrogen): loss of hydrogen from the alcohol; 16.1
CCc1nc(CO)cs1 + ClCl (chlorine) ⇌ CC(Cl)c1nc(CO)cs1 + Cl (hydrogen chloride): chlorination of a saturated carbon; -28.3